Tautomeric equilibria, computed (gas phase, 298.15 K, from a machine-learned potential, ±0.4 kcal/mol)

{"tautomer_a": "C=C(O)NCC(N)=O", "tautomer_b": "CC(=O)NCC(N)=O", "delta_h_a_to_b_kcal_per_mol": -24.9, "delta_g_a_to_b_kcal_per_mol": -25.4, "b_at_equilibrium": ">99"}
{"tautomer_a": "C=C(O)NCC(=N)O", "tautomer_b": "CC(=O)NCC(N)=O", "delta_h_a_to_b_kcal_per_mol": -37.1, "delta_g_a_to_b_kcal_per_mol": -37.6, "b_at_equilibrium": ">99"}
{"tautomer_a": "C=C(O)NC=C(N)O", "tautomer_b": "CC(=O)NCC(N)=O", "delta_h_a_to_b_kcal_per_mol": -50.0, "delta_g_a_to_b_kcal_per_mol": -50.7, "b_at_equilibrium": ">99"}
{"tautomer_a": "CC(O)=NCC(N)=O", "tautomer_b": "CC(=O)NCC(N)=O", "delta_h_a_to_b_kcal_per_mol": -12.3, "delta_g_a_to_b_kcal_per_mol": -13.2, "b_at_equilibrium": ">99"}